Computed bond dissociation enthalpy by substituent (gas phase, 298.15 K, from a machine-learned potential, ±0.6 kcal/mol)

substituent: molecule, product, bond dissociation enthalpy (kcal/mol)
- dimethylamino: CN(C)c1cccc(NCc2ccccc2)c1, CN(C)c1[c]c(NCc2ccccc2)ccc1 + [H], 110.6
- H: c1ccc(CNc2ccccc2)cc1, [c]1ccccc1NCc1ccccc1 + [H], 112.7
- formyl: O=Cc1cccc(NCc2ccccc2)c1, O=Cc1[c]c(NCc2ccccc2)ccc1 + [H], 113.6
- carbamoyl: NC(=O)c1cccc(NCc2ccccc2)c1, NC(=O)c1[c]c(NCc2ccccc2)ccc1 + [H], 111.8
- acetoxy: CC(=O)Oc1cccc(NCc2ccccc2)c1, CC(=O)Oc1[c]c(NCc2ccccc2)ccc1 + [H], 112.8

- hydroxy: O=C(O)CCC(=O)CO, O=C(O)CCC(=O)[CH]O + [H], 81.4
- carboxymethyl: O=C(O)CCC(=O)CCC(=O)O, O=C(O)C[CH]C(=O)CCC(=O)O + [H], 94.5
- hydroxymethyl: O=C(O)CCC(=O)CCO, O=C(O)CCC(=O)[CH]CO + [H], 93.1
- oxiranyl: O=C(O)CCC(=O)CC1CO1, O=C(O)CCC(=O)[CH]C1CO1 + [H], 91.1
- H: CC(=O)CCC(=O)O, [CH2]C(=O)CCC(=O)O + [H], 96.7